**Electron affinities of radicals, computed (isolated molecules, 298.15 K, from a machine-learned potential, ±2 kJ/mol)**

radical	anion	electron affinity (kJ/mol)
[CH2]C(=O)Oc1ncccc1C1CC1	[CH2-]C(=O)Oc1ncccc1C1CC1	208.3
[CH2]C(=O)Oc1ncccc1-c1ccccc1	[CH2-]C(=O)Oc1ncccc1-c1ccccc1	213.0
[CH2]C(=O)Oc1ncccc1C(C)C	[CH2-]C(=O)Oc1ncccc1C(C)C	213.9
[CH2]C(=O)Oc1ncccc1Br	[CH2-]C(=O)Oc1ncccc1Br	217.8
[CH2]C(=O)Oc1cccnc1[N+](=O)[O-]	[CH2-]C(=O)Oc1cccnc1[N+](=O)[O-]	262.3
CC(=O)Oc1ncccc1[S]	CC(=O)Oc1ncccc1[S-]	271.4